Calculated reaction enthalpies from bond strengths (gas phase, 298.15 K, bond dissociation enthalpies in kcal/mol, machine-learned potential, ±0.6 kcal/mol):

CN(C)c1cscc1C(F)(F)F + C -> Cc1cscc1C(F)(F)F + CNC: ΔH -1.3 kcal/mol
  broken: C-N in CN(C)c1cscc1C(F)(F)F 95.8, C-H in C 104.7
  formed: C-C in Cc1cscc1C(F)(F)F 108.0, N-H in CNC 93.8